Enthalpies of isomers (computed, isolated molecules, 298.15 K, machine-learned potential, ±0.9 kJ/mol)

C6H7NO4

isomer: enthalpy above the lowest of these (kJ/mol)
NC(=O)[C@H]1COC(=O)[C@@H]1C=O: 0.0
NC(=O)[C@H]1COC(=O)[C@H]1C=O: 18.2

C7H13NO2

CCCC(=O)/N=C/CCO: 0.0
CCCC(=O)/N=C\CCO: 6.1

C13H24O3

CC(=O)O[C@H](C[C@H]1CCCOCC1)C(C)C: 0.0
CC(=O)O[C@H](C[C@@H]1CCCOCC1)C(C)C: 3.3